## Conformers, calculated (isolated molecules, atoms numbered as in the SMILES, hydrogens last, ±0.004 eV)

### C[S@](=O)CC(CO)CO

{"conformer": "1", "shape": "C1-S2-C4-C5 -175°; S2-C4-C5-C6 -174°; C4-C5-C6-O7 -55°; C5-C6-O7-H18 178°; C4-C5-C8-O9 -48°; hydrogen bond O9-H···O3 1.93 Å", "delta_e_ev": 0.000}
{"conformer": "2", "shape": "C1-S2-C4-C5 175°; S2-C4-C5-C6 -67°; C4-C5-C6-O7 87°; C5-C6-O7-H18 -74°; C4-C5-C8-O9 -175°; hydrogen bond O7-H···O3 1.86 Å; hydrogen bond O9-H···O7 2.29 Å", "delta_e_ev": 0.011}
{"conformer": "3", "shape": "C1-S2-C4-C5 -177°; S2-C4-C5-C6 61°; C4-C5-C6-O7 54°; C5-C6-O7-H18 -175°; C4-C5-C8-O9 77°; hydrogen bond O9-H···O3 1.84 Å", "delta_e_ev": 0.013}
{"conformer": "4", "shape": "C1-S2-C4-C5 -178°; S2-C4-C5-C6 -72°; C4-C5-C6-O7 80°; C5-C6-O7-H18 -69°; C4-C5-C8-O9 -57°; hydrogen bond O7-H···O3 1.83 Å", "delta_e_ev": 0.054}
{"conformer": "5", "shape": "C1-S2-C4-C5 -177°; S2-C4-C5-C6 170°; C4-C5-C6-O7 61°; C5-C6-O7-H18 177°; C4-C5-C8-O9 79°; hydrogen bond O9-H···O3 1.86 Å", "delta_e_ev": 0.083}

### C=C/C=C(/CF)C(=O)c1ccncc1

{"conformer": "1", "shape": "C1-C2-C3-C4 -178°; C3-C4-C5-F6 -6°; C3-C4-C7-O8 -138°; C4-C7-C9-C10 -160°", "delta_e_ev": 0.000}
{"conformer": "2", "shape": "C1-C2-C3-C4 -178°; C3-C4-C5-F6 123°; C3-C4-C7-O8 -46°; C4-C7-C9-C10 149°", "delta_e_ev": 0.054}
{"conformer": "3", "shape": "C1-C2-C3-C4 -179°; C3-C4-C5-F6 -96°; C3-C4-C7-O8 -60°; C4-C7-C9-C10 163°", "delta_e_ev": 0.086}

### CC(C)(C)/C=C(\CCO)C1CC1

{"conformer": "1", "shape": "C1-C2-C5-C6 -5°; C5-C6-C7-C8 -97°; C6-C7-C8-O9 61°; C7-C8-O9-H27 -53°; C5-C6-C10-C11 -102°", "delta_e_ev": 0.000}
{"conformer": "2", "shape": "C1-C2-C5-C6 -64°; C5-C6-C7-C8 -116°; C6-C7-C8-O9 61°; C7-C8-O9-H27 -44°; C5-C6-C10-C11 93°", "delta_e_ev": 0.002}
{"conformer": "3", "shape": "C1-C2-C5-C6 -67°; C5-C6-C7-C8 -105°; C6-C7-C8-O9 -179°; C7-C8-O9-H27 -180°; C5-C6-C10-C11 -30°", "delta_e_ev": 0.046}
{"conformer": "4", "shape": "C1-C2-C5-C6 -13°; C5-C6-C7-C8 -98°; C6-C7-C8-O9 68°; C7-C8-O9-H27 -178°; C5-C6-C10-C11 -102°", "delta_e_ev": 0.077}